Bond lengths and angles (computed, gas phase, atoms numbered as in the SMILES, hydrogens last)

O=[N+]([O-])[C@H]1CCN[C@@H]1Cc1ccc2ncnnc2c1:

| bond | length (Å) |
| --- | --- |
| O1=N2 | 1.223 |
| N2-O3 | 1.220 |
| N2-C4 | 1.498 |
| C4-C5 | 1.531 |
| C5-C6 | 1.527 |
| C6-N7 | 1.462 |
| N7-C8 | 1.456 |
| C8-C9 | 1.523 |
| C9-C10 | 1.503 |
| C10:C11 | 1.426 |
| C11:C12 | 1.368 |
| C12:C13 | 1.415 |
| C13:N14 | 1.354 |
| N14:C15 | 1.311 |
| C15:N16 | 1.364 |
| N16:N17 | 1.300 |
| N17:C18 | 1.361 |
| C18:C19 | 1.416 |
| C8-C4 | 1.544 |
| C19:C10 | 1.371 |
| C18:C13 | 1.410 |
| C4-H20 | 1.085 |
| C5-H21 | 1.086 |
| C5-H22 | 1.087 |
| C6-H23 | 1.096 |
| C6-H24 | 1.087 |
| N7-H25 | 1.012 |
| C8-H26 | 1.101 |
| C9-H27 | 1.090 |
| C9-H28 | 1.092 |
| C11-H29 | 1.083 |
| C12-H30 | 1.080 |
| C15-H31 | 1.081 |
| C19-H32 | 1.082 |

| angle | value (degrees) |
| --- | --- |
| O1-N2-O3 | 125.1 |
| O1-N2-C4 | 116.5 |
| O3-N2-C4 | 118.3 |
| N2-C4-C5 | 113.4 |
| N2-C4-C8 | 107.7 |
| C5-C4-C8 | 105.5 |
| C4-C5-C6 | 103.8 |
| C5-C6-N7 | 101.6 |
| C6-N7-C8 | 105.0 |
| N7-C8-C9 | 112.5 |
| N7-C8-C4 | 101.8 |
| C9-C8-C4 | 113.8 |
| C8-C9-C10 | 110.9 |
| C9-C10-C11 | 119.2 |

Br[C@H]1CCN=N1:

| bond | length (Å) |
| --- | --- |
| Br1-C2 | 1.948 |
| C2-C3 | 1.514 |
| C3-C4 | 1.521 |
| C4-N5 | 1.485 |
| N5=N6 | 1.240 |
| N6-C2 | 1.488 |
| C2-H7 | 1.083 |
| C3-H8 | 1.084 |
| C3-H9 | 1.090 |
| C4-H10 | 1.091 |
| C4-H11 | 1.086 |

| angle | value (degrees) |
| --- | --- |
| Br1-C2-C3 | 112.6 |
| Br1-C2-N6 | 106.0 |
| C3-C2-N6 | 105.1 |
| C2-C3-C4 | 100.8 |
| C3-C4-N5 | 104.6 |
| C4-N5-N6 | 112.2 |
| N5-N6-C2 | 111.2 |

CSC[Si](C)(C)c1cncnc1P(C)C:

| bond | length (Å) |
| --- | --- |
| C1-S2 | 1.801 |
| S2-C3 | 1.801 |
| C3-Si4 | 1.884 |
| Si4-C5 | 1.867 |
| Si4-C6 | 1.864 |
| Si4-C7 | 1.886 |
| C7:C8 | 1.400 |
| C8:N9 | 1.334 |
| N9:C10 | 1.332 |
| C10:N11 | 1.330 |
| N11:C12 | 1.341 |
| C12-P13 | 1.853 |
| P13-C14 | 1.836 |
| P13-C15 | 1.834 |
| C12:C7 | 1.404 |
| C1-H16 | 1.088 |
| C1-H17 | 1.088 |
| C1-H18 | 1.088 |
| C3-H19 | 1.091 |
| C3-H20 | 1.094 |
| C5-H21 | 1.091 |
| C5-H22 | 1.091 |
| C5-H23 | 1.091 |
| C6-H24 | 1.091 |
| C6-H25 | 1.092 |
| C6-H26 | 1.090 |
| C8-H27 | 1.083 |
| C10-H28 | 1.082 |
| C14-H29 | 1.089 |
| C14-H30 | 1.090 |
| C14-H31 | 1.089 |
| C15-H32 | 1.089 |
| C15-H33 | 1.089 |
| C15-H34 | 1.090 |

| angle | value (degrees) |
| --- | --- |
| C1-S2-C3 | 99.7 |
| S2-C3-Si4 | 110.6 |
| C3-Si4-C5 | 108.0 |
| C3-Si4-C6 | 109.8 |
| C3-Si4-C7 | 110.5 |
| C5-Si4-C6 | 109.7 |
| C5-Si4-C7 | 107.6 |
| C6-Si4-C7 | 111.1 |
| Si4-C7-C8 | 120.1 |
| Si4-C7-C12 | 125.3 |
| C8-C7-C12 | 114.7 |
| C7-C8-N9 | 124.2 |
| C8-N9-C10 | 115.3 |
| N9-C10-N11 | 126.9 |